**Calculated deprotonation enthalpies (gas phase, 298.15 K, ±0.02 eV)**

CC(C)(C)c1cc(N)nc(CN)n1:

ion formed: atom, deprotonation enthalpy (eV)
- CC(C)(C)c1cc([NH-])nc(CN)n1: N, 15.174
- CC(C)(C)c1cc(N)nc(C[NH-])n1: N, 17.021

CC(C)c1cc(C#N)nc(N)n1:

- CC(C)c1cc(C#N)nc([NH-])n1: N, 15.142

CC(C)c1cc(N)nc(N(C)C)n1:

- CC(C)c1cc([NH-])nc(N(C)C)n1: N, 15.410

CC(C)c1nc(N)cc(S(C)(=O)=O)n1:

- CC(C)c1nc([NH-])cc(S(C)(=O)=O)n1: N, 14.762
- [CH2-]S(=O)(=O)c1cc(N)nc(C(C)C)n1: C, 15.643

CCc1cc(C#N)nc(C(N)=O)n1:

- CCc1cc(C#N)nc(C([NH-])=O)n1: N, 15.253